Geometry and vibrations of CN(C)[C@@H]1C[C@H](CN)CC[C@@H]1C(C)(C)C, C13H28N2, computed (isolated molecules, Å, at the energy minimum):

43
C13H28N2
H -0.58 -1.88 -1.06
H -0.87 0.14 -2.96
C 1.24 0.98 3.11
H 2.80 -1.28 -1.21
H 0.44 1.64 -1.46
H 1.51 -2.53 0.04
N 0.27 1.73 3.91
C -2.87 -0.41 -1.33
H -0.10 -0.64 2.77
C -2.64 1.62 -0.17
N -1.91 0.52 -0.77
C -1.01 -0.18 0.16
H -3.24 1.31 0.70
H 1.86 1.29 -2.44
C 0.00 -0.50 -3.04
C 0.84 -0.47 -1.76
C 0.82 -1.82 0.50
H -1.62 -0.87 0.77
H -1.97 2.42 0.14
C 2.09 -1.32 -2.03
H 1.96 0.42 3.72
H -0.33 -1.52 -3.27
H -3.48 0.10 -2.08
C 0.54 0.01 2.16
C -0.34 0.76 1.17
H -0.19 1.11 4.56
C 1.29 0.98 -1.56
H 2.11 -1.46 2.19
H 2.27 -0.27 0.91
H 1.83 -2.37 -2.20
H 0.26 1.52 0.66
H 0.74 2.43 4.47
H -2.37 -1.24 -1.82
H 1.82 1.70 2.52
C 1.55 -0.88 1.45
H 0.60 -0.16 -3.89
H -3.54 -0.82 -0.56
H -3.32 2.03 -0.91
H 1.94 1.10 -0.69
H 2.58 -0.95 -2.93
C 0.01 -1.09 -0.58
H 0.12 -2.42 1.09
H -1.10 1.29 1.74

Harmonic vibrations (cm^-1): 52, 74, 95, 111, 132, 153, 193, 211, 240, 248, 275, 287, 296, 301, 323, 338, 359, 361, 372, 380, 392, 400, 422, 438, 462, 475, 502, 533, 575, 640, 751, 797, 831, 864, 871, 917, 923, 943, 945, 952, 962, 970, 991, 1026, 1042, 1050, 1064, 1067, 1091, 1098, 1114, 1123, 1130, 1152, 1156, 1177, 1188, 1229, 1235, 1255, 1259, 1286, 1291, 1302, 1318, 1323, 1341, 1343, 1361, 1377, 1389, 1393, 1396, 1398, 1403, 1414, 1427, 1430, 1442, 1473, 1484, 1489, 1490, 1498, 1498, 1501, 1509, 1512, 1513, 1516, 1520, 1523, 1525, 1539, 1658, 2854, 2931, 2938, 2970, 2976, 3008, 3019, 3021, 3023, 3026, 3032, 3051, 3068, 3078, 3081, 3084, 3085, 3095, 3100, 3103, 3108, 3129, 3131, 3140, 3141, 3144, 3500, 3588
Zero-point energy: 10.980 eV
Entropy at 298.15 K (vibrations below 60 cm^-1 counted as 60): 528.8 J/(mol K)
Rotational constants (GHz): 0.731, 0.475, 0.351